# Reaction enthalpies from bond strengths (calculated, gas phase, 298.15 K, bond dissociation enthalpies in kcal/mol, from a machine-learned potential, ±0.5 kcal/mol)

CC(C)C1CCCC1=O + hydrogen chloride (Cl) -> CC(C)Cl + cyclopentanone (O=C1CCCC1): ΔH 5.3 kcal/mol
  broken: C-C in CC(C)C1CCCC1=O 79.4, Cl-H in hydrogen chloride (Cl) 103.0
  formed: C-Cl in CC(C)Cl 85.3, C-H in cyclopentanone (O=C1CCCC1) 91.8

CCC1CCCC1=O + hydrogen bromide (Br) -> CCC1CCC(Br)C1=O + hydrogen ([H][H]): ΔH 14.1 kcal/mol
  broken: C-H in CCC1CCCC1=O 91.6, Br-H in hydrogen bromide (Br) 87.2
  formed: C-Br in CCC1CCC(Br)C1=O 60.6, H-H in hydrogen ([H][H]) 104.1